**Calculated geometry (gas phase, Å, at the energy minimum)**

27
C12H13FO
C -0.8160 1.2020 1.5448
C 1.1443 -1.7843 -1.3653
C -0.7602 -0.6550 -0.1317
H 1.3237 2.5377 2.7401
C -1.1250 -2.4850 -1.7227
H -0.9141 4.6134 2.2701
O 1.2336 0.4464 0.5022
H -0.5550 0.9067 2.5673
H 2.6281 -2.8611 -2.5015
C -0.4296 2.6496 1.3572
H -0.6101 3.0470 0.3670
H -1.4031 -4.1020 -3.1293
H -0.9704 3.2078 3.4267
H -1.8305 -0.6971 0.0215
H 1.3958 3.9292 1.5637
H -2.1818 -2.3880 -1.5106
C -0.5983 3.6069 2.4949
C 0.7863 3.1986 2.0729
F 1.0720 -4.4858 -3.7659
H 1.4530 1.2810 0.9275
C -0.2196 -1.6348 -1.0733
C -0.1209 0.2859 0.5802
C -0.7044 -3.4475 -2.6300
C 1.5794 -2.7428 -2.2720
H 1.8667 -1.1489 -0.8814
H -1.8926 1.0773 1.4368
C 0.6486 -3.5570 -2.8889
SMILES: O/C(=C\c1ccc(F)cc1)CC1CC1